## Electron affinities of radicals (calculated, isolated molecules, 298.15 K, ±1.8 kJ/mol)

radical	anion	electron affinity (kJ/mol)
[NH]c1csc(O)n1	[NH-]c1csc(O)n1	142.1
Nc1csc([O])n1	Nc1csc([O-])n1	216.4